## Enthalpies of homolysis of CC#CC1C=C(Br)C1 (computed, gas phase, 298.15 K, ±0.5 kcal/mol)

{"bond": "C-C", "radicals_formed": "methyl radical, [CH3] + [C]#CC1C=C(Br)C1", "enthalpy_of_homolysis_kcal_per_mol": 125.7}
{"bond": "C-C", "radicals_formed": "[C]#CC + BrC1=C[CH]C1", "enthalpy_of_homolysis_kcal_per_mol": 115.4}
{"bond": "C-Br", "radicals_formed": "CC#CC1C=[C]C1 + bromine atom, [Br]", "enthalpy_of_homolysis_kcal_per_mol": 84.0}
{"bond": "C-H", "radicals_formed": "[CH2]C#CC1C=C(Br)C1 + hydrogen atom, [H]", "enthalpy_of_homolysis_kcal_per_mol": 90.7}
{"bond": "C-H", "radicals_formed": "CC#C[C]1C=C(Br)C1 + hydrogen atom, [H]", "enthalpy_of_homolysis_kcal_per_mol": 82.3}
{"bond": "C-H", "radicals_formed": "CC#CC1[C]=C(Br)C1 + hydrogen atom, [H]", "enthalpy_of_homolysis_kcal_per_mol": 114.8}
{"bond": "C-H", "radicals_formed": "CC#CC1[CH]C(Br)=C1 + hydrogen atom, [H]", "enthalpy_of_homolysis_kcal_per_mol": 92.8}